## Enthalpies of homolysis (computed, gas phase, 298.15 K, ±0.5 kcal/mol)

### Nc1cccc(C(=O)O)n1

bond  radicals formed                             enthalpy of homolysis (kcal/mol)
C-H   Nc1cc[c]c(C(=O)O)n1 + [H] (hydrogen atom)   117.0
C-H   Nc1[c]ccc(C(=O)O)n1 + [H] (hydrogen atom)   113.9
C-H   Nc1c[c]cc(C(=O)O)n1 + [H] (hydrogen atom)   112.7
C-O   Nc1cccc([C]=O)n1 + [OH] (hydroxyl radical)  112.5
O-H   Nc1cccc(C([O])=O)n1 + [H] (hydrogen atom)   112.0
C-N   [NH2] (amino radical) + O=C(O)c1ccc[c]n1    107.0
C-C   Nc1ccc[c]n1 + O=[C]O                        102.9
N-H   [NH]c1cccc(C(=O)O)n1 + [H] (hydrogen atom)  96.6

### Nc1cccc(C2CC2)n1

bond  radicals formed                            enthalpy of homolysis (kcal/mol)
C-H   Nc1[c]ccc(C2CC2)n1 + [H] (hydrogen atom)   113.5
C-H   Nc1cc[c]c(C2CC2)n1 + [H] (hydrogen atom)   112.6
C-H   Nc1c[c]cc(C2CC2)n1 + [H] (hydrogen atom)   110.2
C-C   Nc1ccc[c]n1 + [CH]1CC1                     109.2
C-H   Nc1cccc(C2[CH]C2)n1 + [H] (hydrogen atom)  109.0
C-N   [NH2] (amino radical) + [c]1cccc(C2CC2)n1  104.7
C-H   Nc1cccc([C]2CC2)n1 + [H] (hydrogen atom)   99.2
N-H   [NH]c1cccc(C2CC2)n1 + [H] (hydrogen atom)  92.7

### Nc1cccc(CO)n1

bond  radicals formed                             enthalpy of homolysis (kcal/mol)
C-H   Nc1cc[c]c(CO)n1 + [H] (hydrogen atom)       114.7
C-H   Nc1[c]ccc(CO)n1 + [H] (hydrogen atom)       114.0
C-H   Nc1c[c]cc(CO)n1 + [H] (hydrogen atom)       112.3
O-H   Nc1cccc(C[O])n1 + [H] (hydrogen atom)       106.2
C-N   [NH2] (amino radical) + OCc1ccc[c]n1        106.0
C-C   Nc1ccc[c]n1 + [CH2]O                        97.8
N-H   [NH]c1cccc(CO)n1 + [H] (hydrogen atom)      94.6
C-O   [CH2]c1cccc(N)n1 + [OH] (hydroxyl radical)  84.1
C-H   Nc1cccc([CH]O)n1 + [H] (hydrogen atom)      79.4